# Electron affinities of radicals (computed, isolated molecules, 298.15 K, machine-learned potential, ±0.5 kcal/mol)

radical: anion; electron affinity (kcal/mol)
O=C1OC(O)C[C]1C1CC1: O=C1OC(O)C[C-]1C1CC1; 40.5
[CH2]C(=O)c1c[nH]c(-c2ccccc2)n1: [CH2-]C(=O)c1c[nH]c(-c2ccccc2)n1; 42.4
[NH]C(=S)CCCO: [NH-]C(=S)CCCO; 67.9
CC(=O)C1=C[N]C(c2ccccc2)=N1: CC(=O)c1c[n-]c(-c2ccccc2)n1; 73.1